Conformers of Cc1cccc(COc2ccccc2)c1 (computed, isolated molecules, atoms numbered as in the SMILES, hydrogens last, machine-learned potential, ±0.4 kJ/mol)

| conformer | shape | ΔE (kJ/mol) |
| --- | --- | --- |
| 1 | C5-C6-C7-O8 155°; C6-C7-O8-C9 -73°; C7-O8-C9-C10 2° | 0.00 |
| 2 | C5-C6-C7-O8 27°; C6-C7-O8-C9 74°; C7-O8-C9-C10 176° | 0.54 |
| 3 | C5-C6-C7-O8 29°; C6-C7-O8-C9 73°; C7-O8-C9-C10 -1° | 0.65 |
| 4 | C5-C6-C7-O8 -97°; C6-C7-O8-C9 180°; C7-O8-C9-C10 -179° | 2.96 |
| 5 | C5-C6-C7-O8 35°; C6-C7-O8-C9 -178°; C7-O8-C9-C10 178° | 3.21 |